Torsional energies (computed, isolated molecules, the rest relaxed at each angle, atoms numbered as in the SMILES, hydrogens last, from a machine-learned potential, ±0.004 eV)

**O/N=C/S**

H5-O1-N2-C3 angle (degrees): energy (eV)
0: 0.233
60: 0.310
120: 0.160
180: 0.000
240: 0.160
300: 0.310

**COCOC**

C1-O2-C3-O4 angle (degrees): energy (eV)
0: 0.239
60: 0.000
120: 0.149
180: 0.128
240: 0.149
300: 0.000

**C/C(=N/O)[N+](=O)[O-]**

C1-C2-N5-O6 angle (degrees): energy (eV)
0: 0.134
60: 0.019
120: 0.022
180: 0.134
240: 0.022
300: 0.019